**Effects of one substituent, computed (gas phase, 298.15 K, ±1.9 kJ/mol)**

**Bond dissociation enthalpy**

| substituent | molecule | product | bond dissociation enthalpy (kJ/mol) |
| --- | --- | --- | --- |
| fluoromethyl | N#CC(C=O)CCF | N#C[CH]CCF + [CH]=O | 305.8 |
| trifluoromethoxy | N#CC(C=O)COC(F)(F)F | N#C[CH]COC(F)(F)F + [CH]=O | 303.9 |
| H | CC(C#N)C=O | C[CH]C#N + [CH]=O | 301.5 |
| ethyl | CCCC(C#N)C=O | CCC[CH]C#N + [CH]=O | 303.8 |
| formyl | N#CC(C=O)CC=O | N#C[CH]CC=O + [CH]=O | 306.5 |
| fluoro | N#CC(C=O)CF | N#C[CH]CF + [CH]=O | 302.9 |

| substituent | molecule | product | bond dissociation enthalpy (kJ/mol) |
| --- | --- | --- | --- |
| dimethylamino | C#CCNc1cccc(N(C)C)c1 | C#CCNc1c[c]cc(N(C)C)c1 + [H] | 469.0 |
| methoxy | C#CCNc1cccc(OC)c1 | C#CCNc1c[c]cc(OC)c1 + [H] | 469.9 |
| trifluoromethyl | C#CCNc1cccc(C(F)(F)F)c1 | C#CCNc1c[c]cc(C(F)(F)F)c1 + [H] | 473.2 |
| carbamoyl | C#CCNc1cccc(C(N)=O)c1 | C#CCNc1c[c]cc(C(N)=O)c1 + [H] | 471.2 |
| ethyl | C#CCNc1cccc(CC)c1 | C#CCNc1c[c]cc(CC)c1 + [H] | 469.9 |
| methoxycarbonyl | C#CCNc1cccc(C(=O)OC)c1 | C#CCNc1c[c]cc(C(=O)OC)c1 + [H] | 471.5 |
| formyl | C#CCNc1cccc(C=O)c1 | C#CCNc1c[c]cc(C=O)c1 + [H] | 472.2 |
| benzyl | C#CCNc1cccc(Cc2ccccc2)c1 | C#CCNc1c[c]cc(Cc2ccccc2)c1 + [H] | 470.0 |

**Deprotonation enthalpy**

| substituent | molecule | product | deprotonation enthalpy (kJ/mol) |
| --- | --- | --- | --- |
| methyl | CNC(=S)NC(=O)O | C[N-]C(=S)NC(=O)O | 1366.7 |
| methylsulfonyl | CS(=O)(=O)NC(=S)NC(=O)O | CS(=O)(=O)[N-]C(=S)NC(=O)O | 1301.3 |
| H | NC(=S)NC(=O)O | [NH-]C(=S)NC(=O)O | 1361.6 |
| methylthio | CSNC(=S)NC(=O)O | CS[N-]C(=S)NC(=O)O | 1369.0 |
| ethyl | CCNC(=S)NC(=O)O | CC[N-]C(=S)NC(=O)O | 1365.5 |
| trimethylsilyl | C[Si](C)(C)NC(=S)NC(=O)O | C[Si](C)(C)[N-]C(=S)NC(=O)O | 1357.2 |